# Geometry, computed (gas phase, Å, at the energy minimum)

## CC[C@@H]1CC[C@@H]2CCC[C@H]3CCC[C@@H](C#N)[C@]32CC1, C18H29N

48
CC[C@@H]1CC[C@@H]2CCC[C@H]3CCC[C@@H](C#N)[C@]32CC1 C18H29N
C -1.4911 -0.5026 1.0298
H -2.2957 -4.5206 1.8273
H -2.5132 -0.2796 1.3452
C 1.4273 0.9953 -2.8827
H 0.7459 -2.1689 1.7603
H -1.9956 0.8877 -0.5157
H 1.9244 3.2849 0.5106
H 3.6040 1.0808 0.0686
C -1.2939 0.0664 -0.3786
C 1.9785 -0.0445 0.8943
H 3.0825 1.6455 1.6412
H -2.8361 -2.1623 2.6098
H -1.1017 4.0057 -2.4351
C -0.5115 3.0688 -0.5847
H -0.2424 -0.1840 -2.7338
H 0.1729 -3.5403 0.8465
C -1.2972 -2.0142 1.1288
H -1.9198 -2.4706 0.3475
H 0.0573 1.7866 1.0090
H -0.2040 4.0012 -0.1075
C 1.8385 2.3291 -0.0089
C -0.4389 3.2071 -2.1006
H 1.2904 0.0425 1.7363
C 0.1448 -2.4501 0.8901
H -1.5539 2.9099 -0.2988
C 1.2371 -0.4437 -0.3811
H -0.7585 -4.4102 2.6800
C 0.8133 -1.9206 -0.3785
H -1.5991 -0.6995 -1.0981
C 0.3603 1.9324 -0.0326
N 2.4521 1.1927 -3.3826
H -1.2207 -2.0421 3.2738
C -0.8259 1.8968 -2.7713
C 0.1153 0.5757 -0.7499
H -0.8432 -0.0004 1.7528
H 0.5713 3.4860 -2.4096
H 0.1801 -2.1322 -1.2459
H -0.7649 1.9809 -3.8564
C -1.8093 -2.5135 2.4804
H -2.2664 -4.3228 3.5772
C 2.7222 1.2715 0.6822
C -1.7770 -4.0268 2.6505
C 0.0975 0.7616 -2.3010
H 2.6885 -0.8314 1.1595
H 1.9933 -0.3665 -1.1679
H -1.8566 1.6386 -2.5259
H 2.1948 2.5032 -1.0230
H 1.7244 -2.5038 -0.5315

Rotational constants (GHz): 0.673, 0.256, 0.241

## CC[C@@H]1CC[C@@H]2CCC[C@H]3CCC[C@H](C#N)[C@]32CC1, C18H29N

48
CC[C@@H]1CC[C@@H]2CCC[C@H]3CCC[C@H](C#N)[C@]32CC1 C18H29N
H 0.0402 -2.9068 2.1730
H -1.9935 -1.7951 -1.6552
C -0.1519 0.7788 -0.4778
H -0.8759 2.1729 -1.9720
H 2.4645 0.1036 -1.2821
C 1.7274 1.5248 -2.7212
C -0.5990 3.2247 -0.2288
H -1.1756 -1.6359 0.5174
H -0.7396 0.4405 -3.2959
H 1.8641 -3.7288 3.6890
H 1.0903 3.5421 -2.2744
H -3.5327 -0.0141 -0.8364
H 1.7375 1.3066 0.4066
H 2.7360 1.7874 -3.0423
H 1.1095 1.5188 -3.6213
C -1.5966 0.4392 -0.0264
H -0.2607 -2.5046 3.8509
H 0.4377 -1.2075 -1.0361
H -0.2590 -1.2388 -3.3316
C 0.2367 -0.8162 2.6289
H -2.6653 1.1780 -1.7688
C 1.7233 0.1382 -2.0838
H -2.7283 -0.9536 -3.0058
C -1.2333 -0.4846 2.3528
H 2.2004 -2.0704 4.1793
H 0.3798 1.5605 1.4571
C -2.5427 0.2424 -1.2172
C -2.0379 -0.8321 -2.1699
H 2.0282 -0.6083 -2.8204
C 0.3443 -0.2402 -1.5353
H 2.1737 -0.3771 1.8267
H -1.9605 1.3002 0.5453
C -0.1490 2.1838 -1.1586
C 1.8207 -2.6898 3.3653
H 1.9291 2.7573 -0.9601
C -1.7009 -0.7673 0.9226
C 1.2089 2.5878 -1.7602
H -1.4269 0.5667 2.5767
H 2.4987 -2.5797 2.5200
H 1.1653 -1.2844 0.7457
C 0.8041 0.8552 0.7368
H -1.8444 -1.0569 3.0541
N -0.9342 4.0531 0.5066
C -0.6542 -0.4570 -2.6786
H -2.7557 -1.0496 0.9521
C 0.3961 -2.2897 3.0048
C 1.1510 -0.4532 1.4548
H 0.5503 -0.2211 3.4937

Rotational constants (GHz): 0.520, 0.284, 0.282

## CC[C@@H]1CC[C@@H]2CCCC[C@@H]21, C11H20

31
CC[C@@H]1CC[C@@H]2CCCC[C@@H]21 C11H20
C -1.4207 0.6528 -0.0248
H 2.8690 -2.5691 -1.7534
H 1.0725 0.6475 1.1959
C -1.5968 1.2048 1.3886
C 1.8599 -2.1818 -1.6170
H -1.8357 0.4157 3.3941
H -0.7970 1.9169 1.6137
C -1.5718 0.0643 2.3964
C -0.2820 -0.4108 -0.1020
H -1.7126 1.6600 -1.9351
C -1.0615 1.7403 -1.0634
C -0.1893 -0.6136 2.4151
C 0.4495 -0.0809 -1.4185
H 1.4268 -1.0573 1.0617
H -0.7109 -1.4154 -0.1447
H -2.5337 1.7614 1.4501
H 0.3858 -0.2643 3.2739
C 0.6087 -0.3400 1.1360
H 1.4631 -2.6030 -0.6932
C 1.8461 -0.6592 -1.5835
H -0.1721 -0.4665 -2.2367
C 0.3785 1.4426 -1.4796
H 2.4905 -0.2959 -0.7795
H -2.3624 0.1758 -0.3056
H 0.6289 1.8354 -2.4654
H -0.3097 -1.6908 2.5415
H 2.2733 -0.2737 -2.5126
H 1.0864 1.8732 -0.7662
H -1.1893 2.7442 -0.6569
H 1.2450 -2.5530 -2.4380
H -2.3384 -0.6596 2.1091

Rotational constants (GHz): 1.634, 0.893, 0.650